## Bonds broken and formed (calculated, gas phase, 298.15 K, bond dissociation enthalpies in kJ/mol, ±2 kJ/mol)

CSN1CC(F)CC1=O + S → CS + O=C1CC(F)CN1S: ΔH 25.8 kJ/mol
  broken: C-S in CSN1CC(F)CC1=O 270.4, S-H in S 380.5
  formed: C-S in CS 311.1, S-H in O=C1CC(F)CN1S 314.0